## Computed isomers (gas phase, 298.15 K)

### C6H13NO3S2 (±0.2 kcal/mol)

| isomer | relative enthalpy (kcal/mol) |
| --- | --- |
| CN(/C=C/S(C)(=O)=O)C[S@@](C)=O | 0.0 |
| CN(/C=C\S(C)(=O)=O)C[S@@](C)=O | 4.0 |

### C10H14N6O2 (±0.3 kcal/mol)

| isomer | relative enthalpy (kcal/mol) |
| --- | --- |
| N#C[C@H]1CC[C@H](OC(=O)n2nnc(CN)n2)CC1 | 0.0 |
| N#C[C@H]1CC[C@@H](OC(=O)n2nnc(CN)n2)CC1 | 0.8 |

### C6H11ClN2OS (±0.2 kcal/mol)

| isomer | relative enthalpy (kcal/mol) |
| --- | --- |
| O/N=C/[C@@H]1[C@H](Cl)CCN[C@H]1S | 0.0 |
| O/N=C/[C@@H]1[C@@H](Cl)CCN[C@@H]1S | 0.3 |
| O/N=C/[C@@H]1[C@H](Cl)CCN[C@@H]1S | 1.2 |
| O/N=C/[C@H]1[C@H](Cl)CCN[C@@H]1S | 1.4 |

### C16H27NS2 (±0.8 kcal/mol)

| isomer | relative enthalpy (kcal/mol) |
| --- | --- |
| C(=C/[C@@H]1CCNCCS1)/[C@@H]1CC[C@@H]2CCSC[C@H]2C1 | 0.0 |
| C1C[C@@H]2CSC[C@@]2(CN2CC[C@H]3CC[C@H]3C2)CCS1 | 14.3 |